**Conformers, computed (isolated molecules, atoms numbered as in the SMILES, hydrogens last, ±0.1 kcal/mol)**

**CN(C)/C=C(\CC#N)C1CC1**

| conformer | shape | ΔE (kcal/mol) |
| --- | --- | --- |
| 1 | C1-N2-C4-C5 -156°; C4-C5-C6-C7 -108°; C4-C5-C9-C10 -103° | 0.00 |
| 2 | C1-N2-C4-C5 -156°; C4-C5-C6-C7 -106°; C4-C5-C9-C10 96° | 0.00 |
| 3 | C1-N2-C4-C5 -83°; C4-C5-C6-C7 -133°; C4-C5-C9-C10 -96° | 0.77 |

**CN(C)/C=C(/CF)C1CC1**

| conformer | shape | ΔE (kcal/mol) |
| --- | --- | --- |
| 1 | C1-N2-C4-C5 -50°; C4-C5-C6-F7 -109°; C4-C5-C8-C9 -113° | 0.00 |
| 2 | C1-N2-C4-C5 -55°; C4-C5-C6-F7 -2°; C4-C5-C8-C9 -110° | 1.50 |
| 3 | C1-N2-C4-C5 165°; C4-C5-C6-F7 -113°; C4-C5-C8-C9 -161° | 1.59 |